Bonds broken and formed, calculated (isolated molecules, 298.15 K, bond dissociation enthalpies in kcal/mol, ±0.6 kcal/mol)

CC(=O)OC(O)C(=O)OCCN + N (ammonia) -> NCCN + CC(=O)OC(O)C(=O)O; broken C-O in CC(=O)OC(O)C(=O)OCCN 93.0, N-H in N (ammonia) 107.2; formed C-N in NCCN 86.7, O-H in CC(=O)OC(O)C(=O)O 111.8; ΔH 200.2 - 198.5 = 1.7 kcal/mol

N#Cc1ccc(CC(=O)OP(=O)(O)O)cc1 + OO (hydrogen peroxide) -> N#Cc1ccc(CC(=O)OO)cc1 + O=P(O)(O)O (phosphoric acid); broken O-P in N#Cc1ccc(CC(=O)OP(=O)(O)O)cc1 110.5, O-O in OO (hydrogen peroxide) 50.1; formed O-O in N#Cc1ccc(CC(=O)OO)cc1 46.0, P-O in O=P(O)(O)O (phosphoric acid) 123.3; ΔH 160.6 - 169.3 = -8.7 kcal/mol

Cc1ccc(C(C)(N)C#N)cc1 + N (ammonia) -> NN (hydrazine) + Cc1ccc(C(C)C#N)cc1; broken N-C in Cc1ccc(C(C)(N)C#N)cc1 67.6, N-H in N (ammonia) 107.2; formed N-N in NN (hydrazine) 65.4, C-H in Cc1ccc(C(C)C#N)cc1 80.4; ΔH 174.8 - 145.8 = 29.0 kcal/mol

COC(CCC#N)(OC)c1ccc(C)cc1 + ClCl (chlorine) -> CCl (chloromethane) + COC(CCC#N)(OC)c1ccc(Cl)cc1; broken C-C in COC(CCC#N)(OC)c1ccc(C)cc1 103.7, Cl-Cl in ClCl (chlorine) 57.8; formed C-Cl in CCl (chloromethane) 83.6, C-Cl in COC(CCC#N)(OC)c1ccc(Cl)cc1 96.6; ΔH 161.5 - 180.2 = -18.7 kcal/mol